## Computed heats of reaction (gas phase, 298.15 K, from a machine-learned potential, ±3 kJ/mol)

reaction,type,reaction enthalpy (kJ/mol),ΔG (kJ/mol),log10 K
CS(=O)(=O)c1cscc1S(C)(=O)=O + ClCl = CS(=O)(=O)c1csc(Cl)c1S(C)(=O)=O + Cl,chlorination of the aromatic ring,-84.0,-83.3,14.6
CS(=O)(=O)c1cscc1S(C)(=O)=O + O[N+](=O)[O-] = CS(=O)(=O)c1csc([N+](=O)[O-])c1S(C)(=O)=O + O,nitration of the aromatic ring with nitric acid,-61.3,-57.1,10.0
C=CCN=CCC#N + ClCl = C=CCN=CC(Cl)C#N + Cl,chlorination of a saturated carbon,-94.2,-92.1,16.1
C=CCN=CCC#N + Cl = N#CCC=NCCCCl,addition of hydrogen chloride to the C=C bond,-69.3,-22.4,3.9
COC(=O)c1cc(C2CC2)n[nH]1 + O = CO + O=C(O)c1cc(C2CC2)n[nH]1,hydrolysis of the C(=O)-O bond,21.5,16.8,-2.9
COC(=O)c1cc(C2CC2)n[nH]1 + [H][H] = COC(=O)c1cc(C(C)C)n[nH]1,opening of the three-membered ring with hydrogen,-154.1,-121.3,21.3
OCc1ccnnc1 + ClCl = OCc1cnncc1Cl + Cl,chlorination of the aromatic ring,-120.3,-117.2,20.5
OCc1ccnnc1 + O[N+](=O)[O-] = O=[N+]([O-])c1cc(CO)cnn1 + O,nitration of the aromatic ring with nitric acid,-107.4,-101.9,17.9
C#Cc1cc(C(=O)OC)cc(S(C)(=O)=O)c1 + O = C#Cc1cc(C(=O)O)cc(S(C)(=O)=O)c1 + CO,hydrolysis of the C(=O)-O bond,22.6,17.4,-3.0
C#Cc1cc(C(=O)OC)cc(S(C)(=O)=O)c1 + ClCl = C#Cc1cc(C(=O)OCCl)cc(S(C)(=O)=O)c1 + Cl,chlorination of a saturated carbon,-109.2,-106.8,18.7
CC1NCCC1C(N)=O + C = CC1CCNC1C + NC=O,exchange of groups with methane,41.5,28.3,-5.0
CC1NCCC1C(N)=O + ClCl = CC1(Cl)NCCC1C(N)=O + Cl,chlorination of a saturated carbon,-154.0,-150.8,26.4
C#Cc1cccc(C(=O)CCN)c1 + CN = C#Cc1cccc(C(CCN)=NC)c1 + O,imine formation with methylamine,5.2,11.3,-2.0
C#Cc1cccc(C(=O)CCN)c1 + CO = C#Cc1cccc(C(O)(CCN)OC)c1,addition of methanol to the carbonyl group,-29.5,25.4,-4.5
C=C(O)CCc1ccccc1 + ClCl = C=C(O)CCc1ccccc1Cl + Cl,chlorination of the aromatic ring,-127.4,-124.1,21.7
C=C(O)CCc1ccccc1 + [H][H] = CC(O)CCc1ccccc1,hydrogenation of the C=C bond,-106.7,-70.9,12.4
N#Cc1ccc(CCC(Cl)CCO)cc1 + ClCl = N#Cc1ccc(CC(Cl)C(Cl)CCO)cc1 + Cl,chlorination of a saturated carbon,-118.8,-115.0,20.1
N#Cc1ccc(CCC(Cl)CCO)cc1 + O = NC(=O)c1ccc(CCC(Cl)CCO)cc1,addition of water to the C≡N bond,-73.9,-25.5,4.5
N#CC(O)C(=O)OCC=O + NO = N#CC(O)C(=O)OCC=NO + O,oxime formation,-55.9,-50.4,8.8
N#CC(O)C(=O)OCC=O + CN = CN=CCOC(=O)C(O)C#N + O,imine formation with methylamine,-23.9,-15.3,2.7
CSCNS(=O)(=O)c1cccc([N+](=O)[O-])c1 + O[N+](=O)[O-] = CSCNS(=O)(=O)c1cccc([N+](=O)[O-])c1[N+](=O)[O-] + O,nitration of the aromatic ring with nitric acid,-68.2,-59.6,10.4
CSCNS(=O)(=O)c1cccc([N+](=O)[O-])c1 + ClCl = CSC(Cl)NS(=O)(=O)c1cccc([N+](=O)[O-])c1 + Cl,chlorination of a saturated carbon,-121.8,-117.8,20.6
CC(C)C1CSC(Cl)N1 + ClCl = CC(C)C1NC(Cl)SC1Cl + Cl,chlorination of a saturated carbon,-116.7,-113.0,19.8
CC(C)C1CSC(Cl)N1 + C = CC1CSC(Cl)N1 + CCC,exchange of groups with methane,26.1,17.9,-3.1